# Conformers (calculated, gas phase, atoms numbered as in the SMILES, hydrogens last, machine-learned potential, ±0.4 kJ/mol)

## CO[C@H](Oc1nnnn1CC[C@@H]1CCCO1)N(O)C(C)(C)C

conformer	shape	ΔE (kJ/mol)
1	C1-O2-C3-O4 -177°; O2-C3-O4-C5 -54°; C3-O4-C5-N6 -45°; N8-N9-C10-C11 108°; N9-C10-C11-C12 -67°; hydrogen bond O18-H···N6 1.80 Å	0.0
2	C1-O2-C3-O4 -66°; O2-C3-O4-C5 171°; C3-O4-C5-N6 -66°; N8-N9-C10-C11 -106°; N9-C10-C11-C12 -173°; hydrogen bond O18-H···O2 2.12 Å	6.5
3	C1-O2-C3-O4 -171°; O2-C3-O4-C5 87°; C3-O4-C5-N6 15°; N8-N9-C10-C11 102°; N9-C10-C11-C12 -49°	7.8
4	C1-O2-C3-O4 -77°; O2-C3-O4-C5 116°; C3-O4-C5-N6 3°; N8-N9-C10-C11 -108°; N9-C10-C11-C12 54°	8.7
5	C1-O2-C3-O4 -151°; O2-C3-O4-C5 77°; C3-O4-C5-N6 7°; N8-N9-C10-C11 -75°; N9-C10-C11-C12 -70°	11.0

## CO/C=C/CO

conformer	shape	ΔE (kJ/mol)
1	C1-O2-C3-C4 -1°; C3-C4-C5-O6 -117°; C4-C5-O6-H14 51°	0.0
2	C1-O2-C3-C4 -2°; C3-C4-C5-O6 -116°; C4-C5-O6-H14 -169°	5.6
3	C1-O2-C3-C4 -1°; C3-C4-C5-O6 -108°; C4-C5-O6-H14 -59°	6.5
4	C1-O2-C3-C4 168°; C3-C4-C5-O6 -114°; C4-C5-O6-H14 49°	10.1
5	C1-O2-C3-C4 -167°; C3-C4-C5-O6 10°; C4-C5-O6-H14 65°	15.8

## CO/C=C\CO

conformer	shape	ΔE (kJ/mol)
1	C1-O2-C3-C4 -171°; C3-C4-C5-O6 -120°; C4-C5-O6-H14 55°	0.0
2	C1-O2-C3-C4 171°; C3-C4-C5-O6 -49°; C4-C5-O6-H14 53°	0.4
3	C1-O2-C3-C4 162°; C3-C4-C5-O6 -131°; C4-C5-O6-H14 -175°	4.3
4	C1-O2-C3-C4 -8°; C3-C4-C5-O6 -70°; C4-C5-O6-H14 -41°	9.3
5	C1-O2-C3-C4 1°; C3-C4-C5-O6 -149°; C4-C5-O6-H14 -175°	18.8

## CC(C)(CCN)C(=O)O

conformer	shape	ΔE (kJ/mol)
1	C1-C2-C4-C5 -171°; C2-C4-C5-N6 -51°; C4-C5-N6-H20 -60°; C1-C2-C7-O8 -79°; C2-C7-O9-H22 -177°	0.0
2	C1-C2-C4-C5 -172°; C2-C4-C5-N6 -65°; C4-C5-N6-H20 -164°; C1-C2-C7-O8 129°; C2-C7-O9-H22 -177°	4.8
3	C1-C2-C4-C5 55°; C2-C4-C5-N6 175°; C4-C5-N6-H20 -67°; C1-C2-C7-O8 -146°; C2-C7-O9-H22 177°	5.6
4	C1-C2-C4-C5 62°; C2-C4-C5-N6 177°; C4-C5-N6-H20 59°; C1-C2-C7-O8 5°; C2-C7-O9-H22 -179°	5.8
5	C1-C2-C4-C5 -178°; C2-C4-C5-N6 -176°; C4-C5-N6-H20 59°; C1-C2-C7-O8 -92°; C2-C7-O9-H22 -177°	6.9

## NCC[P@](CC(F)(F)F)c1cc(CC(=O)OC2CCNCC2)no1

conformer	shape	ΔE (kJ/mol)
1	H25-N1-C2-C3 74°; N1-C2-C3-P4 65°; C2-C3-P4-C5 -91°; C3-P4-C5-C6 179°; P4-C5-C6-F7 180°; O16 on C17 equatorial	0.0
2	H25-N1-C2-C3 59°; N1-C2-C3-P4 179°; C2-C3-P4-C5 169°; C3-P4-C5-C6 89°; P4-C5-C6-F7 -176°; O16 on C17 equatorial	2.5
3	H25-N1-C2-C3 172°; N1-C2-C3-P4 177°; C2-C3-P4-C5 168°; C3-P4-C5-C6 177°; P4-C5-C6-F7 60°; O16 on C17 equatorial	4.7
4	H25-N1-C2-C3 -173°; N1-C2-C3-P4 -71°; C2-C3-P4-C5 -178°; C3-P4-C5-C6 90°; P4-C5-C6-F7 63°; O16 on C17 equatorial	6.1
5	H25-N1-C2-C3 176°; N1-C2-C3-P4 -172°; C2-C3-P4-C5 -77°; C3-P4-C5-C6 109°; P4-C5-C6-F7 -58°; O16 on C17 equatorial	9.2

## OCC1CCNCC1

conformer	shape	ΔE (kJ/mol)
1	H9-O1-C2-C3 -178°; O1-C2-C3-C4 62°; C2 on C3 equatorial	0.0
2	H9-O1-C2-C3 64°; O1-C2-C3-C4 -177°; C2 on C3 equatorial	0.6
3	H9-O1-C2-C3 65°; O1-C2-C3-C4 60°; C2 on C3 equatorial	2.3
4	H9-O1-C2-C3 179°; O1-C2-C3-C4 62°; C2 on C3 equatorial	3.1
5	H9-O1-C2-C3 70°; O1-C2-C3-C4 -64°; C2 on C3 equatorial	4.7